Computed enthalpies of isomers of C7H11ClO3 (gas phase, 298.15 K, ±2 kJ/mol):

isomer: enthalpy above the lowest of these (kJ/mol)
COC[C@H]1C(=O)OC[C@@H]1CCl: 123
COC[C@H]1COC(=O)[C@@H]1CCl: 126
C=C[C@H](COC)OC(=O)CCl: 211
O=C(O)[C@H]1CC[C@H](Cl)C[C@H]1O: 0